Heats of reaction, calculated (isolated molecules, 298.15 K, machine-learned potential, ±4 kJ/mol)

reaction	type	reaction enthalpy (kJ/mol)
COc1ccc(S(=O)(=O)CCl)cc1 + hydrogen chloride, Cl → COc1ccc(S(C)(=O)=O)cc1 + chlorine, ClCl	reverse of the chlorination of a saturated carbon	98.4
COc1ccc(S(C)(=O)=O)cc1[N+](=O)[O-] + water, O → COc1ccc(S(C)(=O)=O)cc1 + nitric acid, O[N+](=O)[O-]	reverse of the nitration of the aromatic ring with nitric acid	94.9
CS(=O)(=O)c1ccc(OCCl)cc1 + hydrogen chloride, Cl → COc1ccc(S(C)(=O)=O)cc1 + chlorine, ClCl	reverse of the chlorination of a saturated carbon	123.2
COc1ccc(S(C)(=O)=O)cc1Cl + hydrogen chloride, Cl → COc1ccc(S(C)(=O)=O)cc1 + chlorine, ClCl	reverse of the chlorination of the aromatic ring	111.7
CCOS(=O)(=O)c1ccccc1 + fluoroform, FC(F)F → O=S(=O)(OCC(F)(F)F)c1ccccc1 + methane, C	reverse of the exchange of groups with methane	-9.6
CC(F)(F)F + COS(=O)(=O)c1ccccc1 → O=S(=O)(OCC(F)(F)F)c1ccccc1 + methane, C	reverse of the exchange of groups with methane	10.5
O=S(=O)(O)c1ccccc1 + OCC(F)(F)F → O=S(=O)(OCC(F)(F)F)c1ccccc1 + water, O	reverse of the hydrolysis of the sulfonate or sulfate	-4.9
O=[N+]([O-])c1ccccc1S(=O)(=O)OCC(F)(F)F + water, O → O=S(=O)(OCC(F)(F)F)c1ccccc1 + nitric acid, O[N+](=O)[O-]	reverse of the nitration of the aromatic ring with nitric acid	87.2
CCCC(C)(c1cnccc1C(O)O)C(NO)NO → CCCC(C)(C(=NO)NO)c1cnccc1C(O)O + hydrogen, [H][H]	reverse of the hydrogenation of the C=N bond	30.1
ethane, CC + CCCC(C(=NO)NO)c1cnccc1C(O)O → CCCC(C)(C(=NO)NO)c1cnccc1C(O)O + methane, C	reverse of the exchange of groups with methane	-1.9
CC(CCCCl)(C(=NO)NO)c1cnccc1C(O)O + hydrogen chloride, Cl → CCCC(C)(C(=NO)NO)c1cnccc1C(O)O + chlorine, ClCl	reverse of the chlorination of a saturated carbon	115.3
CCCC(C)(C(=NO)NO)c1cnccc1C(O)(O)Cl + hydrogen chloride, Cl → CCCC(C)(C(=NO)NO)c1cnccc1C(O)O + chlorine, ClCl	reverse of the chlorination of a saturated carbon	107.1
CS(=O)(=O)COC(=O)C(O)O + hydrogen chloride, Cl → CS(=O)(=O)COC(=O)C(O)Cl + water, O	reverse of the exchange of chlorine for hydroxyl	2.4
CC(O)Cl + CS(=O)(=O)COC=O → CS(=O)(=O)COC(=O)C(O)Cl + methane, C	reverse of the exchange of groups with methane	-17.7
CS(=O)(=O)CO + O=C(O)C(O)Cl → CS(=O)(=O)COC(=O)C(O)Cl + water, O	reverse of the hydrolysis of the C(=O)-O bond	3.5
CS(=O)(=O)COC(=O)C(O)(Cl)Cl + hydrogen chloride, Cl → CS(=O)(=O)COC(=O)C(O)Cl + chlorine, ClCl	reverse of the chlorination of a saturated carbon	101.4